## Heats of reaction, calculated (gas phase, 298.15 K, ±3 kJ/mol)

| reaction | type | ΔH (kJ/mol) | ΔG (kJ/mol) |
| --- | --- | --- | --- |
| COC(Cl)C=CN(C)CF + hydrogen chloride, Cl = COCC=CN(C)CF + chlorine, ClCl | reverse of the chlorination of a saturated carbon | 143.7 | 141.4 |
| COCC(O)CN(C)CF = COCC=CN(C)CF + water, O | reverse of the addition of water to the C=C bond | 29.3 | -18.9 |
| COCC=CN(CF)CCl + hydrogen chloride, Cl = COCC=CN(C)CF + chlorine, ClCl | reverse of the chlorination of a saturated carbon | 117.9 | 116.6 |
| COCC(Cl)CN(C)CF = COCC=CN(C)CF + hydrogen chloride, Cl | reverse of the addition of hydrogen chloride to the C=C bond | 40.4 | -5.2 |
| COCCCN(C)CS(C)=O = COCC=CN(C)CS(C)=O + hydrogen, [H][H] | reverse of the hydrogenation of the C=C bond | 98.0 | 62.9 |
| COCC1CC=CCC1N(C)CS(C)=O = COCC=CN(C)CS(C)=O + 1,3-butadiene, C=CC=C | reverse of the Diels-Alder reaction with 1,3-butadiene | 145.3 | 81.5 |
| C=CN(C)CS(C)=O + CCOC = COCC=CN(C)CS(C)=O + methane, C | reverse of the exchange of groups with methane | -13.3 | -4.1 |
| COCCC(Cl)N(C)CS(C)=O = COCC=CN(C)CS(C)=O + hydrogen chloride, Cl | reverse of the addition of hydrogen chloride to the C=C bond | 66.5 | 21.5 |